Effects of one substituent (calculated, gas phase, 298.15 K, from a machine-learned potential, ±0.6 kcal/mol)

Bond dissociation enthalpy

substituent	molecule	product	bond dissociation enthalpy (kcal/mol)
ethynyl	C#Cc1cccc(OCC2CC2)c1	C#Cc1c[c]ccc1 + [O]CC1CC1	101.8
acetoxy	CC(=O)Oc1cccc(OCC2CC2)c1	CC(=O)Oc1c[c]ccc1 + [O]CC1CC1	101.6
methyl	Cc1cccc(OCC2CC2)c1	Cc1c[c]ccc1 + [O]CC1CC1	101.3
methoxycarbonyl	COC(=O)c1cccc(OCC2CC2)c1	COC(=O)c1c[c]ccc1 + [O]CC1CC1	102.2
cyano	N#Cc1cccc(OCC2CC2)c1	N#Cc1c[c]ccc1 + [O]CC1CC1	102.6

Proton affinity

substituent	molecule	product	proton affinity (kcal/mol)
4-methylphenyl	Cc1ccc(CC(=O)C[SiH3])cc1	Cc1ccc(CC(=[OH+])C[SiH3])cc1	210.6
4-nitrophenyl	O=C(C[SiH3])Cc1ccc([N+](=O)[O-])cc1	O=[N+]([O-])c1ccc(CC(=[OH+])C[SiH3])cc1	200.9
phenyl	O=C(C[SiH3])Cc1ccccc1	[OH+]=C(C[SiH3])Cc1ccccc1	208.9
hydroxy	O=C(CO)C[SiH3]	OCC(=[OH+])C[SiH3]	202.7
oxiranyl	O=C(C[SiH3])CC1CO1	[OH+]=C(C[SiH3])CC1CO1	210.7